# Torsional profiles of COC(=O)[C@@H]1COC1=O, computed (gas phase, the rest relaxed at each angle, atoms numbered as in the SMILES, hydrogens last, ±0.1 kcal/mol)

O2-C3-C5-C6 angle (degrees): relative energy (kcal/mol)
-150: 0.4
-120: 1.5
-90: 2.4
-60: 2.9
-30: 2.6
0: 1.8
30: 1.0
60: 1.2
90: 2.0
120: 2.1
150: 1.0
180: 0.0